Calculated electron affinities of radicals (gas phase, 298.15 K, from a machine-learned potential, ±0.5 kcal/mol)

radical: anion; electron affinity (kcal/mol)
COC(=O)[CH]c1ccccc1: COC(=O)[CH-]c1ccccc1; 45.3